# Computed acidities (gas phase, 298.15 K, ±1.9 kJ/mol)

## CC=CCOS(C)(=O)=O

{"ion_formed": "[CH2-]S(=O)(=O)OCC=CC", "atom": "C", "deprotonation_enthalpy_kj_per_mol": 1517}

## CC=CCP(=O)(O)O

{"ion_formed": "CC=CCP(=O)([O-])O", "atom": "O", "deprotonation_enthalpy_kj_per_mol": 1385}

## CCCC=CCC=O

{"ion_formed": "CCCC=C[CH-]C=O", "atom": "C", "deprotonation_enthalpy_kj_per_mol": 1465}